## Conformers of O=C1CC[C@@H]1O (computed, gas phase, atoms numbered as in the SMILES, hydrogens last, ±0.1 kcal/mol)

conformer	shape	relative energy (kcal/mol)
1	C4-C5-O6-H12 -104°	0.00
2	C4-C5-O6-H12 104°	2.00